## Computed tautomeric equilibria (gas phase, 298.15 K, ±1.5 kJ/mol)

| tautomer A | tautomer B | ΔH (A to B) (kJ/mol) | ΔG (A to B) (kJ/mol) |
| --- | --- | --- | --- |
| NC(O)=C(O)OCCl | NC(O)C(=O)OCCl | -94 | -93 |
| NC(=O)C(O)OCCl | NC(O)C(=O)OCCl | 27 | 26 |
| N=C(O)C(O)OCCl | NC(O)C(=O)OCCl | -29 | -31 |
| NC(O)=C(O)OCS | NC(O)C(=O)OCS | -106 | -104 |
| NC(=O)C(O)OCS | NC(O)C(=O)OCS | 15 | 15 |
| N=C(O)C(O)OCS | NC(O)C(=O)OCS | -41 | -42 |
| NC(S)=C(O)OCBr | NC(S)C(=O)OCBr | -76 | -77 |
| N=C(S)C(O)OCBr | NC(S)C(=O)OCBr | -43 | -45 |
| NC(=S)C(O)OCBr | NC(S)C(=O)OCBr | -5 | -8 |
| NC(S)=C(O)OCF | NC(S)C(=O)OCF | -86 | -86 |
| N=C(S)C(O)OCF | NC(S)C(=O)OCF | -52 | -53 |
| NC(=S)C(O)OCF | NC(S)C(=O)OCF | -15 | -19 |
| N=C(S)C(O)OCO | NC(S)C(=O)OCO | -67 | -67 |
| NC(S)=C(O)OCO | NC(S)C(=O)OCO | -91 | -91 |
| NC(=S)C(O)OCO | NC(S)C(=O)OCO | -33 | -35 |
| N=C(CN)C(O)OCO | NCC(N)C(=O)OCO | -72 | -70 |
| NCC(N)=C(O)OCO | NCC(N)C(=O)OCO | -92 | -91 |
| N=CC(N)C(O)OCO | NCC(N)C(=O)OCO | -78 | -77 |
| NC=C(N)C(O)OCO | NCC(N)C(=O)OCO | -79 | -76 |
| N=C(F)C(O)OCCN | NCCOC(=O)C(N)F | -68 | -75 |
| NCCOC(O)=C(N)F | NCCOC(=O)C(N)F | -125 | -127 |
| N=C(N)C(O)OCCN | NCCOC(=O)C(N)N | -34 | -38 |
| NCCOC(O)=C(N)N | NCCOC(=O)C(N)N | -88 | -90 |
| NCCOC(O)C(N)=O | NCCOC(=O)C(N)O | 12 | 8 |
| N=C(O)C(O)OCCN | NCCOC(=O)C(N)O | -54 | -58 |
| NCCOC(O)=C(N)O | NCCOC(=O)C(N)O | -94 | -99 |
| NCOC(O)=C(N)Br | NCOC(=O)C(N)Br | -107 | -109 |
| N=C(Br)C(O)OCN | NCOC(=O)C(N)Br | -92 | -95 |
| N=C(F)C(O)OCN | NCOC(=O)C(N)F | -79 | -79 |
| NCOC(O)=C(N)F | NCOC(=O)C(N)F | -119 | -120 |
| N=C(O)C(O)OCN | NCOC(=O)C(N)O | -40 | -47 |
| NCOC(O)C(N)=O | NCOC(=O)C(N)O | 9 | 8 |
| NCOC(O)=C(N)O | NCOC(=O)C(N)O | -107 | -109 |